Enthalpies of isomers, computed (isolated molecules, 298.15 K)

C2H7ClN2 (±0.2 kcal/mol):

isomer: ΔH relative to the lowest isomer listed (kcal/mol)
- NCNCCl: 5.4
- NC(N)CCl: 0.0

C15H20N4O3S (±1 kcal/mol):

- NS(=O)(=O)[C@H]1CCCCC[C@H]1NC(=O)c1ccc2cn[nH]c2c1: 0.0
- CC(=O)c1ncnc(NC(=O)CO[C@H]2CC[C@H]3CSCC[C@@H]32)n1: 3.1
- CCc1cc(C)cc(/C(=N\O)[C@H](Oc2cn[nH]c2)SC)c1NO: 106.7